**Conformers (calculated, gas phase, atoms numbered as in the SMILES, hydrogens last, from a machine-learned potential, ±0.4 kJ/mol)**

N#C[C@@H]1CCC[C@@H]1C1CC1

{"conformer": "1", "shape": "C6-C7-C8-C9 158°", "delta_e_kj_per_mol": 0.0}
{"conformer": "2", "shape": "C6-C7-C8-C9 157°", "delta_e_kj_per_mol": 2.8}
{"conformer": "3", "shape": "C6-C7-C8-C9 32°", "delta_e_kj_per_mol": 5.8}
{"conformer": "4", "shape": "C6-C7-C8-C9 -22°", "delta_e_kj_per_mol": 5.8}
{"conformer": "5", "shape": "C6-C7-C8-C9 -67°", "delta_e_kj_per_mol": 11.7}

N#C[C@@H]1CCC[C@H]1C1CC1

{"conformer": "1", "shape": "C6-C7-C8-C9 -87°", "delta_e_kj_per_mol": 0.0}
{"conformer": "2", "shape": "C6-C7-C8-C9 -91°", "delta_e_kj_per_mol": 3.3}
{"conformer": "3", "shape": "C6-C7-C8-C9 -50°", "delta_e_kj_per_mol": 6.6}
{"conformer": "4", "shape": "C6-C7-C8-C9 150°", "delta_e_kj_per_mol": 6.7}

CC(=O)[C@@H]1[C@@H](NS(=O)(=O)[C@@H]2CCS[C@H]2B(O)O)CC[C@@H]2C[C@@]21Cl

{"conformer": "1", "shape": "C1-C2-C4-C5 -145°; C4-C5-N6-S7 -176°; C5-N6-S7-O8 144°; N6-S7-C10-C11 -67°; S13-C14-B15-O16 -179°; hydrogen bond O16-H···O9 1.89 Å", "delta_e_kj_per_mol": 0.0}
{"conformer": "2", "shape": "C1-C2-C4-C5 -169°; C4-C5-N6-S7 58°; C5-N6-S7-O8 -115°; N6-S7-C10-C11 54°; S13-C14-B15-O16 11°; hydrogen bond N6-H···O3 2.27 Å; hydrogen bond O17-H···O9 2.01 Å", "delta_e_kj_per_mol": 0.5}
{"conformer": "3", "shape": "C1-C2-C4-C5 -174°; C4-C5-N6-S7 175°; C5-N6-S7-O8 -56°; N6-S7-C10-C11 50°; S13-C14-B15-O16 -126°; hydrogen bond N6-H···O3 2.27 Å", "delta_e_kj_per_mol": 8.9}
{"conformer": "4", "shape": "C1-C2-C4-C5 103°; C4-C5-N6-S7 -147°; C5-N6-S7-O8 -35°; N6-S7-C10-C11 -168°; S13-C14-B15-O16 -68°; hydrogen bond N6-H···O3 2.14 Å", "delta_e_kj_per_mol": 13.1}
{"conformer": "5", "shape": "C1-C2-C4-C5 89°; C4-C5-N6-S7 -145°; C5-N6-S7-O8 -167°; N6-S7-C10-C11 -168°; S13-C14-B15-O16 -72°", "delta_e_kj_per_mol": 23.8}

CC(=O)[C@@H]1[C@@H](NS(=O)(=O)[C@H]2CCS[C@@H]2B(O)O)CC[C@@H]2C[C@@]21Cl

{"conformer": "1", "shape": "C1-C2-C4-C5 -168°; C4-C5-N6-S7 -75°; C5-N6-S7-O8 154°; N6-S7-C10-C11 -175°; S13-C14-B15-O16 90°", "delta_e_kj_per_mol": 0.0}
{"conformer": "2", "shape": "C1-C2-C4-C5 -167°; C4-C5-N6-S7 -100°; C5-N6-S7-O8 -45°; N6-S7-C10-C11 72°; S13-C14-B15-O16 -83°", "delta_e_kj_per_mol": 6.7}
{"conformer": "3", "shape": "C1-C2-C4-C5 -164°; C4-C5-N6-S7 -80°; C5-N6-S7-O8 9°; N6-S7-C10-C11 -62°; S13-C14-B15-O16 -73°", "delta_e_kj_per_mol": 12.4}
{"conformer": "4", "shape": "C1-C2-C4-C5 94°; C4-C5-N6-S7 -138°; C5-N6-S7-O8 -42°; N6-S7-C10-C11 77°; S13-C14-B15-O16 -96°; hydrogen bond N6-H···O3 2.22 Å", "delta_e_kj_per_mol": 17.3}
{"conformer": "5", "shape": "C1-C2-C4-C5 76°; C4-C5-N6-S7 -140°; C5-N6-S7-O8 -151°; N6-S7-C10-C11 65°; S13-C14-B15-O16 -106°", "delta_e_kj_per_mol": 36.8}

O=C(N[C@@H]1CCCO1)c1cccc(NS(=O)(=O)[C@H]2CCSC2)c1

{"conformer": "1", "shape": "O1-C2-N3-C4 8°; C2-N3-C4-C5 -80°; O1-C2-C9-C10 160°; C12-C13-N14-S15 -54°; C13-N14-S15-O16 -168°", "delta_e_kj_per_mol": 0.0}
{"conformer": "2", "shape": "O1-C2-N3-C4 8°; C2-N3-C4-C5 -79°; O1-C2-C9-C10 162°; C12-C13-N14-S15 53°; C13-N14-S15-O16 -60°", "delta_e_kj_per_mol": 5.7}
{"conformer": "3", "shape": "O1-C2-N3-C4 9°; C2-N3-C4-C5 -70°; O1-C2-C9-C10 164°; C12-C13-N14-S15 55°; C13-N14-S15-O16 177°", "delta_e_kj_per_mol": 5.9}
{"conformer": "4", "shape": "O1-C2-N3-C4 9°; C2-N3-C4-C5 -70°; O1-C2-C9-C10 160°; C12-C13-N14-S15 -53°; C13-N14-S15-O16 -179°", "delta_e_kj_per_mol": 6.5}
{"conformer": "5", "shape": "O1-C2-N3-C4 5°; C2-N3-C4-C5 -80°; O1-C2-C9-C10 23°; C12-C13-N14-S15 161°; C13-N14-S15-O16 -16°", "delta_e_kj_per_mol": 7.5}

C=C/C=C(/C(N)=O)S(C)(=O)=O

{"conformer": "1", "shape": "C1-C2-C3-C4 -180°; C3-C4-C5-N6 167°; C4-C5-N6-H16 -173°; C3-C4-S8-C9 109°; hydrogen bond N6-H···O11 1.96 Å", "delta_e_kj_per_mol": 0.0}
{"conformer": "2", "shape": "C1-C2-C3-C4 -178°; C3-C4-C5-N6 52°; C4-C5-N6-H16 22°; C3-C4-S8-C9 108°", "delta_e_kj_per_mol": 13.9}
{"conformer": "3", "shape": "C1-C2-C3-C4 -179°; C3-C4-C5-N6 44°; C4-C5-N6-H16 20°; C3-C4-S8-C9 173°", "delta_e_kj_per_mol": 25.8}